Computed geometry (isolated molecules, Å, at the energy minimum):

23
C7H16
H 2.756 -2.281 -1.766
C 0.683 1.184 -1.089
H -0.513 -0.586 -1.222
H 2.508 -0.624 -2.293
C -2.328 0.736 2.260
C 0.244 -0.171 -0.544
H 1.244 -1.825 -2.545
C -1.675 0.775 0.886
C 2.015 -1.488 -1.850
H 1.441 1.624 -0.437
H -1.471 1.812 0.616
H -0.605 -1.046 1.219
C 1.409 -1.160 -0.492
H -3.244 1.324 2.286
H -1.655 1.133 3.020
H 1.054 -2.083 -0.027
H 2.182 -0.758 0.170
H -2.371 0.391 0.136
H -2.578 -0.287 2.543
H -0.152 1.880 -1.149
H 0.342 0.395 1.527
C -0.391 -0.042 0.839
H 1.107 1.098 -2.087

Structure: CCC[C@@H](C)CC

30
C12H18
H -1.984 -2.903 2.456
H 2.549 0.331 -1.267
H -0.582 3.171 -1.447
H 2.371 -2.156 -1.494
C 2.282 -1.502 -2.362
H -0.949 1.859 -2.566
C -0.316 -0.159 3.524
H -0.730 -2.068 4.420
H 0.710 2.426 -2.383
C -1.559 -1.909 2.446
C -0.481 0.645 2.404
C 0.458 -0.144 -1.266
H -0.293 -0.526 -1.968
H -2.268 -1.469 0.469
C -1.720 -1.099 1.326
H 1.568 -1.960 -3.048
C -1.183 0.187 1.287
H -2.087 0.645 -0.592
C -0.015 1.206 -0.730
C -0.215 2.225 -1.846
H 0.499 -0.859 -0.440
H -1.657 2.050 0.369
C -1.318 1.056 0.068
H 0.229 0.215 4.380
C -0.855 -1.442 3.549
C 1.818 -0.113 -1.949
H 3.250 -1.470 -2.859
H 1.783 0.532 -2.829
H 0.753 1.585 -0.046
H -0.062 1.644 2.394

Structure: CCC[C@@H](C)Cc1ccccc1

18
C5H12O
H -0.827 0.765 -1.578
O -1.720 0.675 0.802
H 0.798 1.015 0.290
C -0.018 0.046 -1.453
H 0.819 0.396 -3.426
H 0.181 0.571 2.697
C -0.714 -0.324 0.961
H 0.519 -1.160 2.524
H 1.541 1.374 -2.152
H -0.426 -0.933 -1.716
C -0.241 -0.389 2.401
H -2.428 0.487 1.421
C 1.136 0.389 -2.384
C 0.409 0.032 0.007
H -1.068 -0.623 3.073
H -1.125 -1.298 0.669
H 1.220 -0.687 0.148
H 1.947 -0.334 -2.286

Structure: CCC[C@@H](C)O

19
C5H11NO2
H 2.470 -1.203 -0.846
H 1.641 -2.208 0.351
H -1.403 3.087 1.280
C 1.552 -1.750 -0.633
C 0.364 -0.813 -0.667
H -1.650 0.752 0.422
H 0.351 2.926 1.235
H 0.248 -0.380 -1.663
H -0.727 1.731 -0.699
H 1.440 -2.539 -1.374
H -0.595 1.948 2.353
C -0.706 1.283 0.297
C 0.440 0.285 0.374
O -2.413 -2.599 -1.395
N -1.453 -1.953 -1.598
C -0.583 2.375 1.350
H 0.468 -0.176 1.365
H 1.393 0.805 0.242
O -0.837 -1.569 -0.392

Structure: CCC[C@@H](C)ON=O

18
C5H12S
H -2.503 -2.417 -0.620
C 1.232 0.359 0.203
H 1.560 2.082 -1.052
H -2.312 -0.989 -1.634
H 1.112 2.473 0.610
C -2.167 -1.381 -0.627
C 1.696 1.791 -0.009
C -0.229 0.175 -0.193
C -0.712 -1.266 -0.199
H -0.853 0.773 0.479
H -2.814 -0.816 0.044
H 2.745 1.909 0.254
H -0.580 -1.692 0.796
S 1.574 -0.193 1.907
H 0.841 0.754 2.507
H -0.358 0.600 -1.194
H 1.849 -0.314 -0.399
H -0.081 -1.851 -0.874

Structure: CCC[C@@H](C)S

19
C5H11NO2
O -2.018 -1.386 1.426
H 2.533 1.234 1.035
C -0.931 -0.591 -0.488
H 1.769 2.554 0.154
C 0.336 0.234 -0.342
H -0.085 -2.094 -1.770
C -0.951 -1.437 -1.745
C 1.664 1.891 1.013
N -1.042 -1.509 0.702
H 0.398 0.879 -1.222
H -0.485 1.749 0.938
H 1.682 2.502 1.913
H 1.194 -0.440 -0.376
H -0.922 -0.781 -2.613
O -0.140 -2.316 0.871
H 0.291 0.436 1.799
H -1.855 -2.041 -1.800
C 0.379 1.081 0.921
H -1.817 0.035 -0.414

Structure: CCC[C@@H](C)[N+](=O)[O-]